Reaction enthalpies from bond strengths (computed, isolated molecules, 298.15 K, bond dissociation enthalpies in kcal/mol, from a machine-learned potential, ±0.5 kcal/mol):

FC(F)COC1CN1 + OO (hydrogen peroxide) -> OC1CN1 + OOCC(F)F: ΔH -2.4 kcal/mol
  broken: C-O in FC(F)COC1CN1 96.0, O-O in OO (hydrogen peroxide) 50.1
  formed: C-O in OC1CN1 104.1, O-O in OOCC(F)F 44.4

CC(=O)CN1C=CNC=C1 + OO (hydrogen peroxide) -> O=C(O)CN1C=CNC=C1 + CO (methanol): ΔH -65.7 kcal/mol
  broken: C-C in CC(=O)CN1C=CNC=C1 82.4, O-O in OO (hydrogen peroxide) 50.1
  formed: C-O in O=C(O)CN1C=CNC=C1 106.4, C-O in CO (methanol) 91.8